Calculated bond strengths (gas phase, 298.15 K, ±0.02 eV)

COC(=O)C1CCC(=O)C(Cc2ccccc2)C1

| bond | radicals formed | bond dissociation enthalpy (eV) |
| --- | --- | --- |
| C-O | methyl radical ([CH3]) + [O]C(=O)C1CCC(=O)C(Cc2ccccc2)C1 | 3.838 |
| C-O | methoxy radical (C[O]) + O=[C]C1CCC(=O)C(Cc2ccccc2)C1 | 4.370 |
| C-C | CO[C]=O + O=C1CC[CH]CC1Cc1ccccc1 | 4.033 |
| C-C | COC(=O)C1C[CH]C(=O)CC1 + benzyl radical ([CH2]c1ccccc1) | 3.052 |
| C-C | [CH2]C1CC(C(=O)OC)CCC1=O + phenyl radical ([c]1ccccc1) | 4.510 |
| C-H | [CH2]OC(=O)C1CCC(=O)C(Cc2ccccc2)C1 + hydrogen atom ([H]) | 4.317 |
| C-H | COC(=O)[C]1CCC(=O)C(Cc2ccccc2)C1 + hydrogen atom ([H]) | 4.009 |
| C-H | COC(=O)C1[CH]CC(=O)C(Cc2ccccc2)C1 + hydrogen atom ([H]) | 4.310 |
| C-H | COC(=O)C1C[CH]C(=O)C(Cc2ccccc2)C1 + hydrogen atom ([H]) | 3.991 |
| C-H | COC(=O)C1CCC(=O)[C](Cc2ccccc2)C1 + hydrogen atom ([H]) | 3.827 |
| C-H | COC(=O)C1CCC(=O)C([CH]c2ccccc2)C1 + hydrogen atom ([H]) | 3.834 |
| C-H | COC(=O)C1CCC(=O)C(Cc2[c]cccc2)C1 + hydrogen atom ([H]) | 4.881 |
| C-H | COC(=O)C1CCC(=O)C(Cc2c[c]ccc2)C1 + hydrogen atom ([H]) | 4.879 |
| C-H | COC(=O)C1CCC(=O)C(Cc2cc[c]cc2)C1 + hydrogen atom ([H]) | 4.897 |
| C-H | COC(=O)C1[CH]C(Cc2ccccc2)C(=O)CC1 + hydrogen atom ([H]) | 4.320 |

COC(=O)C1CCC(=O)C(N)C1

| bond | radicals formed | bond dissociation enthalpy (eV) |
| --- | --- | --- |
| C-O | methyl radical ([CH3]) + NC1CC(C([O])=O)CCC1=O | 3.793 |
| C-O | methoxy radical (C[O]) + NC1CC([C]=O)CCC1=O | 4.347 |
| C-C | CO[C]=O + NC1C[CH]CCC1=O | 3.994 |
| C-N | COC(=O)C1C[CH]C(=O)CC1 + amino radical ([NH2]) | 3.429 |
| C-H | [CH2]OC(=O)C1CCC(=O)C(N)C1 + hydrogen atom ([H]) | 4.318 |
| C-H | COC(=O)[C]1CCC(=O)C(N)C1 + hydrogen atom ([H]) | 3.977 |
| C-H | COC(=O)C1[CH]CC(=O)C(N)C1 + hydrogen atom ([H]) | 4.312 |
| C-H | COC(=O)C1C[CH]C(=O)C(N)C1 + hydrogen atom ([H]) | 4.006 |
| C-H | COC(=O)C1CCC(=O)[C](N)C1 + hydrogen atom ([H]) | 3.216 |
| N-H | COC(=O)C1CCC(=O)C([NH])C1 + hydrogen atom ([H]) | 4.373 |
| C-H | COC(=O)C1[CH]C(N)C(=O)CC1 + hydrogen atom ([H]) | 4.305 |

COC(=O)C1CCC(=O)C(NC(C)=O)C1

| bond | radicals formed | bond dissociation enthalpy (eV) |
| --- | --- | --- |
| C-O | methyl radical ([CH3]) + CC(=O)NC1CC(C([O])=O)CCC1=O | 3.861 |
| C-O | methoxy radical (C[O]) + CC(=O)NC1CC([C]=O)CCC1=O | 4.391 |
| C-C | CO[C]=O + CC(=O)NC1C[CH]CCC1=O | 4.028 |
| C-N | COC(=O)C1C[CH]C(=O)CC1 + CC([NH])=O | 3.946 |
| C-N | COC(=O)C1CCC(=O)C([NH])C1 + acetyl radical (C[C]=O) | 4.303 |
| C-C | COC(=O)C1CCC(=O)C(N[C]=O)C1 + methyl radical ([CH3]) | 3.896 |
| C-H | [CH2]OC(=O)C1CCC(=O)C(NC(C)=O)C1 + hydrogen atom ([H]) | 4.341 |
| C-H | COC(=O)[C]1CCC(=O)C(NC(C)=O)C1 + hydrogen atom ([H]) | 4.008 |
| C-H | COC(=O)C1[CH]CC(=O)C(NC(C)=O)C1 + hydrogen atom ([H]) | 4.316 |
| C-H | COC(=O)C1C[CH]C(=O)C(NC(C)=O)C1 + hydrogen atom ([H]) | 4.022 |
| C-H | COC(=O)C1CCC(=O)[C](NC(C)=O)C1 + hydrogen atom ([H]) | 3.554 |
| N-H | COC(=O)C1CCC(=O)C([N]C(C)=O)C1 + hydrogen atom ([H]) | 4.769 |
| C-H | [CH2]C(=O)NC1CC(C(=O)OC)CCC1=O + hydrogen atom ([H]) | 4.290 |
| C-H | COC(=O)C1[CH]C(NC(C)=O)C(=O)CC1 + hydrogen atom ([H]) | 4.409 |

COC(=O)C1CCC(=O)C(O)C1

| bond | radicals formed | bond dissociation enthalpy (eV) |
| --- | --- | --- |
| C-O | methyl radical ([CH3]) + [O]C(=O)C1CCC(=O)C(O)C1 | 3.830 |
| C-O | methoxy radical (C[O]) + O=[C]C1CCC(=O)C(O)C1 | 4.366 |
| C-C | CO[C]=O + O=C1CC[CH]CC1O | 4.010 |
| C-O | COC(=O)C1C[CH]C(=O)CC1 + hydroxyl radical ([OH]) | 3.908 |
| C-H | [CH2]OC(=O)C1CCC(=O)C(O)C1 + hydrogen atom ([H]) | 4.334 |
| C-H | COC(=O)[C]1CCC(=O)C(O)C1 + hydrogen atom ([H]) | 3.990 |
| C-H | COC(=O)C1[CH]CC(=O)C(O)C1 + hydrogen atom ([H]) | 4.331 |
| C-H | COC(=O)C1C[CH]C(=O)C(O)C1 + hydrogen atom ([H]) | 4.011 |
| C-H | COC(=O)C1CCC(=O)[C](O)C1 + hydrogen atom ([H]) | 3.419 |
| O-H | COC(=O)C1CCC(=O)C([O])C1 + hydrogen atom ([H]) | 4.681 |
| C-H | COC(=O)C1[CH]C(O)C(=O)CC1 + hydrogen atom ([H]) | 4.355 |

COC(=O)C1CCC(=O)C(OC(C)=O)C1

| bond | radicals formed | bond dissociation enthalpy (eV) |
| --- | --- | --- |
| C-O | methyl radical ([CH3]) + CC(=O)OC1CC(C([O])=O)CCC1=O | 3.818 |
| C-O | methoxy radical (C[O]) + CC(=O)OC1CC([C]=O)CCC1=O | 4.360 |
| C-C | CO[C]=O + CC(=O)OC1C[CH]CCC1=O | 3.990 |
| C-O | COC(=O)C1C[CH]C(=O)CC1 + CC([O])=O | 3.495 |
| C-O | COC(=O)C1CCC(=O)C([O])C1 + acetyl radical (C[C]=O) | 4.271 |
| C-C | COC(=O)C1CCC(=O)C(O[C]=O)C1 + methyl radical ([CH3]) | 4.157 |
| C-H | [CH2]OC(=O)C1CCC(=O)C(OC(C)=O)C1 + hydrogen atom ([H]) | 4.322 |
| C-H | COC(=O)[C]1CCC(=O)C(OC(C)=O)C1 + hydrogen atom ([H]) | 3.980 |
| C-H | COC(=O)C1[CH]CC(=O)C(OC(C)=O)C1 + hydrogen atom ([H]) | 4.321 |
| C-H | COC(=O)C1C[CH]C(=O)C(OC(C)=O)C1 + hydrogen atom ([H]) | 4.019 |
| C-H | COC(=O)C1CCC(=O)[C](OC(C)=O)C1 + hydrogen atom ([H]) | 3.890 |
| C-H | [CH2]C(=O)OC1CC(C(=O)OC)CCC1=O + hydrogen atom ([H]) | 4.284 |
| C-H | COC(=O)C1[CH]C(OC(C)=O)C(=O)CC1 + hydrogen atom ([H]) | 4.349 |

COC(=O)C1CCC(=O)C(OC)C1

| bond | radicals formed | bond dissociation enthalpy (eV) |
| --- | --- | --- |
| C-O | methyl radical ([CH3]) + COC1CC(C([O])=O)CCC1=O | 3.826 |
| C-O | methoxy radical (C[O]) + COC1CC([C]=O)CCC1=O | 4.369 |
| C-C | CO[C]=O + COC1C[CH]CCC1=O | 4.037 |
| C-O | COC(=O)C1C[CH]C(=O)CC1 + methoxy radical (C[O]) | 3.375 |
| C-O | COC(=O)C1CCC(=O)C([O])C1 + methyl radical ([CH3]) | 3.589 |
| C-H | [CH2]OC(=O)C1CCC(=O)C(OC)C1 + hydrogen atom ([H]) | 4.314 |
| C-H | COC(=O)[C]1CCC(=O)C(OC)C1 + hydrogen atom ([H]) | 3.998 |
| C-H | COC(=O)C1[CH]CC(=O)C(OC)C1 + hydrogen atom ([H]) | 4.326 |
| C-H | COC(=O)C1C[CH]C(=O)C(OC)C1 + hydrogen atom ([H]) | 3.999 |
| C-H | CO[C]1CC(C(=O)OC)CCC1=O + hydrogen atom ([H]) | 3.618 |
| C-H | [CH2]OC1CC(C(=O)OC)CCC1=O + hydrogen atom ([H]) | 4.207 |
| C-H | COC(=O)C1[CH]C(OC)C(=O)CC1 + hydrogen atom ([H]) | 4.368 |

COC1CC(C(=O)O)CCC1=O

| bond | radicals formed | bond dissociation enthalpy (eV) |
| --- | --- | --- |
| C-O | methyl radical ([CH3]) + [O]C1CC(C(=O)O)CCC1=O | 3.581 |
| C-O | methoxy radical (C[O]) + O=C1[CH]CC(C(=O)O)CC1 | 3.353 |
| C-C | COC1C[CH]CCC1=O + O=[C]O | 3.982 |
| C-O | COC1CC([C]=O)CCC1=O + hydroxyl radical ([OH]) | 4.744 |
| C-H | [CH2]OC1CC(C(=O)O)CCC1=O + hydrogen atom ([H]) | 4.244 |
| C-H | CO[C]1CC(C(=O)O)CCC1=O + hydrogen atom ([H]) | 3.610 |
| C-H | COC1[CH]C(C(=O)O)CCC1=O + hydrogen atom ([H]) | 4.360 |
| C-H | COC1C[C](C(=O)O)CCC1=O + hydrogen atom ([H]) | 4.015 |
| O-H | COC1CC(C([O])=O)CCC1=O + hydrogen atom ([H]) | 4.761 |
| C-H | COC1CC(C(=O)O)[CH]CC1=O + hydrogen atom ([H]) | 4.315 |
| C-H | COC1CC(C(=O)O)C[CH]C1=O + hydrogen atom ([H]) | 3.975 |

COC1CC(C(C)(C)C)CCC1=O

| bond | radicals formed | bond dissociation enthalpy (eV) |
| --- | --- | --- |
| C-O | methyl radical ([CH3]) + CC(C)(C)C1CCC(=O)C([O])C1 | 3.562 |
| C-O | methoxy radical (C[O]) + CC(C)(C)C1C[CH]C(=O)CC1 | 3.329 |
| C-C | COC1C[CH]CCC1=O + tert-butyl radical (C[C](C)C) | 3.628 |
| C-C | COC1CC([C](C)C)CCC1=O + methyl radical ([CH3]) | 3.714 |
| C-H | [CH2]OC1CC(C(C)(C)C)CCC1=O + hydrogen atom ([H]) | 4.185 |
| C-H | CO[C]1CC(C(C)(C)C)CCC1=O + hydrogen atom ([H]) | 3.558 |
| C-H | COC1[CH]C(C(C)(C)C)CCC1=O + hydrogen atom ([H]) | 4.287 |
| C-H | COC1C[C](C(C)(C)C)CCC1=O + hydrogen atom ([H]) | 4.240 |
| C-H | [CH2]C(C)(C)C1CCC(=O)C(OC)C1 + hydrogen atom ([H]) | 4.405 |
| C-H | COC1CC(C(C)(C)C)[CH]CC1=O + hydrogen atom ([H]) | 4.253 |
| C-H | COC1CC(C(C)(C)C)C[CH]C1=O + hydrogen atom ([H]) | 3.954 |